## Computed reaction enthalpies from bond strengths (isolated molecules, 298.15 K, bond dissociation enthalpies in kJ/mol, from a machine-learned potential, ±2 kJ/mol)

NC(CC(=O)O)CC(=O)O + Cl -> NC(Cl)(CC(=O)O)CC(=O)O + [H][H]; broken C-H in NC(CC(=O)O)CC(=O)O 388.1, Cl-H in Cl 431.1; formed C-Cl in NC(Cl)(CC(=O)O)CC(=O)O 338.1, H-H in [H][H] 435.4; ΔH 819.2 - 773.5 = 45.7 kJ/mol

Nc1cocc1N + OO -> NO + Nc1cocc1O; broken N-C in Nc1cocc1N 452.0, O-O in OO 209.5; formed N-O in NO 265.9, C-O in Nc1cocc1O 477.7; ΔH 661.5 - 743.6 = -82.1 kJ/mol